**Conformers, computed (gas phase, atoms numbered as in the SMILES, hydrogens last, ±0.1 kcal/mol)**

COCCC#CCF:

conformer: shape, relative energy (kcal/mol)
1: C1-O2-C3-C4 -179°; O2-C3-C4-C5 -180°, 0.00
2: C1-O2-C3-C4 -176°; O2-C3-C4-C5 67°, 0.62
3: C1-O2-C3-C4 -80°; O2-C3-C4-C5 -178°, 1.19
4: C1-O2-C3-C4 67°; O2-C3-C4-C5 56°, 1.72
5: C1-O2-C3-C4 -80°; O2-C3-C4-C5 77°, 1.82

C[C@H]1CCS[C@H]1P(C)C:

1: S5-C6-P7-C8 -67°, 0.00
2: S5-C6-P7-C8 41°, 0.33
3: S5-C6-P7-C8 -51°, 0.48
4: S5-C6-P7-C8 170°, 3.77
5: S5-C6-P7-C8 79°, 4.66

C/N=C(\CC(=O)OC)S(C)(=O)=O:

1: N2-C3-C4-C5 -78°; C3-C4-C5-O6 31°; C4-C5-O7-C8 -179°; N2-C3-S9-C10 5°, 0.00
2: N2-C3-C4-C5 92°; C3-C4-C5-O6 151°; C4-C5-O7-C8 178°; N2-C3-S9-C10 -6°, 1.20
3: N2-C3-C4-C5 95°; C3-C4-C5-O6 150°; C4-C5-O7-C8 179°; N2-C3-S9-C10 -7°, 1.26